Calculated conformers (gas phase, atoms numbered as in the SMILES, hydrogens last, machine-learned potential, ±0.1 kcal/mol)

C=C[C@H](CCO)O/C=C/CO

conformer	shape	ΔE (kcal/mol)
1	C1-C2-C3-C4 -107°; C2-C3-C4-C5 -178°; C3-C4-C5-O6 77°; C4-C5-O6-H20 -48°; C2-C3-O7-C8 -74°	0.00
2	C1-C2-C3-C4 -116°; C2-C3-C4-C5 65°; C3-C4-C5-O6 60°; C4-C5-O6-H20 179°; C2-C3-O7-C8 -71°	0.05
3	C1-C2-C3-C4 -107°; C2-C3-C4-C5 -54°; C3-C4-C5-O6 -66°; C4-C5-O6-H20 44°; C2-C3-O7-C8 -154°	0.53
4	C1-C2-C3-C4 -114°; C2-C3-C4-C5 175°; C3-C4-C5-O6 -64°; C4-C5-O6-H20 -70°; C2-C3-O7-C8 -129°	1.14
5	C1-C2-C3-C4 -113°; C2-C3-C4-C5 72°; C3-C4-C5-O6 -179°; C4-C5-O6-H20 -63°; C2-C3-O7-C8 -159°	1.37

C=C[C@H](CCO)O/C=C/c1ccc(C)cc1

conformer	shape	ΔE (kcal/mol)
1	C1-C2-C3-C4 -105°; C2-C3-C4-C5 -177°; C3-C4-C5-O6 79°; C4-C5-O6-H25 -50°; C2-C3-O7-C8 -76°	0.00
2	C1-C2-C3-C4 -118°; C2-C3-C4-C5 -177°; C3-C4-C5-O6 77°; C4-C5-O6-H25 -50°; C2-C3-O7-C8 -68°	0.13
3	C1-C2-C3-C4 -99°; C2-C3-C4-C5 -59°; C3-C4-C5-O6 -71°; C4-C5-O6-H25 43°; C2-C3-O7-C8 -75°	0.75
4	C1-C2-C3-C4 -102°; C2-C3-C4-C5 65°; C3-C4-C5-O6 59°; C4-C5-O6-H25 179°; C2-C3-O7-C8 -77°	0.85
5	C1-C2-C3-C4 -116°; C2-C3-C4-C5 -63°; C3-C4-C5-O6 -72°; C4-C5-O6-H25 45°; C2-C3-O7-C8 -67°	1.05

C=C[C@H](CCO)O/C=C/c1ccco1

conformer	shape	ΔE (kcal/mol)
1	C1-C2-C3-C4 112°; C2-C3-C4-C5 177°; C3-C4-C5-O6 77°; C4-C5-O6-H23 -47°; C2-C3-O7-C8 -79°	0.00
2	C1-C2-C3-C4 -101°; C2-C3-C4-C5 67°; C3-C4-C5-O6 58°; C4-C5-O6-H23 67°; C2-C3-O7-C8 -75°	0.70
3	C1-C2-C3-C4 -117°; C2-C3-C4-C5 -171°; C3-C4-C5-O6 -52°; C4-C5-O6-H23 82°; C2-C3-O7-C8 -69°	0.76
4	C1-C2-C3-C4 -114°; C2-C3-C4-C5 -62°; C3-C4-C5-O6 -72°; C4-C5-O6-H23 45°; C2-C3-O7-C8 -67°	0.79
5	C1-C2-C3-C4 -107°; C2-C3-C4-C5 70°; C3-C4-C5-O6 61°; C4-C5-O6-H23 69°; C2-C3-O7-C8 -160°	2.05

C=C[C@H](CCO)O/C=C\c1ccco1

conformer	shape	ΔE (kcal/mol)
1	C1-C2-C3-C4 115°; C2-C3-C4-C5 175°; C3-C4-C5-O6 -63°; C4-C5-O6-H23 173°; C2-C3-O7-C8 -82°	0.00
2	C1-C2-C3-C4 -118°; C2-C3-C4-C5 178°; C3-C4-C5-O6 -62°; C4-C5-O6-H23 174°; C2-C3-O7-C8 -74°	0.39
3	C1-C2-C3-C4 -117°; C2-C3-C4-C5 -166°; C3-C4-C5-O6 -49°; C4-C5-O6-H23 88°; C2-C3-O7-C8 -63°	1.02
4	C1-C2-C3-C4 -106°; C2-C3-C4-C5 -59°; C3-C4-C5-O6 -73°; C4-C5-O6-H23 54°; C2-C3-O7-C8 -152°	2.37
5	C1-C2-C3-C4 -110°; C2-C3-C4-C5 70°; C3-C4-C5-O6 62°; C4-C5-O6-H23 71°; C2-C3-O7-C8 -160°	2.38

C=C[C@H](CCl)O/C=C\C#N

conformer	shape	ΔE (kcal/mol)
1	C1-C2-C3-C4 -112°; C2-C3-C4-Cl5 176°; C2-C3-O6-C7 -83°; C3-O6-C7-C8 -7°	0.00
2	C1-C2-C3-C4 -121°; C2-C3-C4-Cl5 67°; C2-C3-O6-C7 -66°; C3-O6-C7-C8 -176°	0.03
3	C1-C2-C3-C4 -118°; C2-C3-C4-Cl5 173°; C2-C3-O6-C7 -77°; C3-O6-C7-C8 171°	0.29
4	C1-C2-C3-C4 -112°; C2-C3-C4-Cl5 -56°; C2-C3-O6-C7 -159°; C3-O6-C7-C8 3°	0.77
5	C1-C2-C3-C4 -116°; C2-C3-C4-Cl5 68°; C2-C3-O6-C7 -76°; C3-O6-C7-C8 -14°	0.80

C=C[C@H](CCl)O/C=C\C(C)=O

conformer	shape	ΔE (kcal/mol)
1	C1-C2-C3-C4 -118°; C2-C3-C4-Cl5 176°; C2-C3-O6-C7 -73°; C3-O6-C7-C8 -174°; C7-C8-C9-C10 0°	0.00
2	C1-C2-C3-C4 -118°; C2-C3-C4-Cl5 -58°; C2-C3-O6-C7 -65°; C3-O6-C7-C8 177°; C7-C8-C9-C10 0°	0.43
3	C1-C2-C3-C4 -112°; C2-C3-C4-Cl5 177°; C2-C3-O6-C7 -139°; C3-O6-C7-C8 -178°; C7-C8-C9-C10 1°	0.82
4	C1-C2-C3-C4 125°; C2-C3-C4-Cl5 -61°; C2-C3-O6-C7 -161°; C3-O6-C7-C8 -159°; C7-C8-C9-C10 1°	1.27
5	C1-C2-C3-C4 -6°; C2-C3-C4-Cl5 76°; C2-C3-O6-C7 -154°; C3-O6-C7-C8 -169°; C7-C8-C9-C10 1°	1.84